Bond dissociation enthalpies of O=CC1NCCS1, calculated (isolated molecules, 298.15 K, machine-learned potential, ±1.8 kJ/mol):

| bond | radicals formed | bond dissociation enthalpy (kJ/mol) |
| --- | --- | --- |
| C-H | O=C[C]1NCCS1 + [H] | 306 |
| C-C | [CH]=O + [CH]1NCCS1 | 314 |
| C-H | O=[C]C1NCCS1 + [H] | 379 |
| C-H | O=CC1NC[CH]S1 + [H] | 389 |
| C-H | O=CC1N[CH]CS1 + [H] | 397 |
| N-H | O=CC1[N]CCS1 + [H] | 401 |